# Molecules in contact (computed, gas phase, best geometry found, against the relaxed molecules far apart, ±0.4 kJ/mol)

| pair | interaction energy (kJ/mol) | closest contact |
| --- | --- | --- |
| C/N=C/CCCl with CN | -23.8 | N···H 2.31 Å |
| Cl with CC(N)=O | -40.1 | H···O 1.67 Å |
| C#C with CNC(C)=O | -20.5 | H···O 2.10 Å |
| CSCN=C=O with CN(C)C | -13.2 | H···N 2.46 Å |
| C[C@@H](Br)CO with Clc1ccccc1 | -23.2 | H···C 2.80 Å |
| CC#C[S@@](C)=O with CNC(C)=O | -49.3 | O···H 2.01 Å |
| COC/C=C/F with N | -17.2 | O···H 2.19 Å |
| C=NC(=O)CCl with CBr | -17.6 | O···H 2.31 Å |